# Vibrations (computed, gas phase, harmonic)

## CNC1(N)CCC1, C5H12N2

Vibrational wavenumbers, cm⁻¹: 117, 166, 199, 250, 285, 384, 403, 431, 494, 627, 715, 799, 806, 859, 893, 941, 960, 977, 989, 1048, 1087, 1129, 1164, 1194, 1210, 1213, 1254, 1272, 1300, 1314, 1335, 1456, 1470, 1477, 1488, 1503, 1508, 1527, 1658, 2978, 3053, 3059, 3082, 3087, 3115, 3128, 3128, 3150, 3490, 3528, 3580
Zero-point energy: 456.3 kJ/mol
Entropy at 298.15 K (vibrations below 60 cm^-1 counted as 60): 351.5 J/(mol K)
Rotational constants (GHz): 4.540, 2.006, 1.910

## CN[C@]1(N)CC[C@H]1Cl, C5H11ClN2

Vibrational wavenumbers, cm⁻¹: 102, 124, 184, 211, 253, 281, 310, 382, 407, 442, 529, 611, 699, 779, 801, 840, 898, 939, 948, 975, 1013, 1078, 1112, 1130, 1159, 1193, 1204, 1242, 1253, 1284, 1300, 1315, 1340, 1459, 1474, 1489, 1494, 1508, 1527, 1650, 2996, 3069, 3092, 3097, 3098, 3132, 3145, 3165, 3503, 3528, 3594
Zero-point energy: 432.8 kJ/mol
Entropy at 298.15 K (vibrations below 60 cm^-1 counted as 60): 379.5 J/(mol K)
Rotational constants (GHz): 2.056, 1.577, 1.139

## CN[C@]1(N)CC[C@@H]1Cl, C5H11ClN2

Vibrational wavenumbers, cm⁻¹: 117, 134, 166, 238, 262, 280, 328, 379, 395, 444, 531, 642, 701, 744, 808, 861, 889, 945, 968, 985, 998, 1081, 1097, 1127, 1158, 1179, 1212, 1234, 1257, 1270, 1292, 1315, 1332, 1457, 1468, 1488, 1498, 1509, 1528, 1659, 2992, 3076, 3086, 3095, 3129, 3131, 3139, 3161, 3492, 3535, 3581
Zero-point energy: 433.0 kJ/mol
Entropy at 298.15 K (vibrations below 60 cm^-1 counted as 60): 376.7 J/(mol K)
Rotational constants (GHz): 2.073, 1.706, 1.153